Bonds broken and formed, calculated (gas phase, 298.15 K, bond dissociation enthalpies in kJ/mol, ±2 kJ/mol):

Clc1ccc(C2CCN=N2)cc1 + hydrogen ([H][H]) → c1ccc(C2CCN=N2)cc1 + hydrogen chloride (Cl)
Broken: C-Cl in Clc1ccc(C2CCN=N2)cc1 406.0, H-H in hydrogen ([H][H]) 435.4
Formed: C-H in c1ccc(C2CCN=N2)cc1 472.4, Cl-H in hydrogen chloride (Cl) 431.1
ΔH = 841.4 - 903.5 = -62.1 kJ/mol